Calculated forces (±0.014 nN), one bond to hydrogen stretched or pressed. Atoms in the order of the SMILES, hydrogens last

molecule                         bond     relaxed length (pm)  length (pm)  force on H, away from its neighbour (nN)  energy above the relaxed shape (zJ)
C=CC/C=C/OCOc1ccccc1             C1–H16   108.1                129.7        -6.709                                    89
O=C[C@@H]1NC(=O)[C@H]1Oc1ccccc1  C14–H23  108.0                95.1         10.710                                    61
C=C[C@@H](NC(C)=O)O/C=C/NC(C)=O  C3–H18   109.2                120.2        -4.140                                    25
CSCC(=O)O[C@@H](C)CC(C)=O        C9–H23   109.4                142.2        -7.017                                    156
C=C[C@@H](O)OC/C=C\S             C6–H16   109.3                100.7        5.725                                     23
[O-]/[O+]=C/C1CCC1               C6–H12   108.8                130.6        -6.307                                    84
C=C[C@@H](S/C=C\N(C)C)C(=O)O     C3–H16   109.1                141.7        -7.136                                    158